## Calculated enthalpies of isomers (gas phase, 298.15 K)

### C10H14ClP (±0.5 kcal/mol)

isomer	relative enthalpy (kcal/mol)
CP(C)Cc1cccc(CCl)c1	0.0
CP(C)C[C@H](Cl)c1ccccc1	0.6
CP(C)CCc1ccc(Cl)cc1	1.7

### C15H18O (±0.3 kcal/mol)

isomer	relative enthalpy (kcal/mol)
C#CC[C@@H]1CC[C@H](Oc2ccccc2)CC1	0.0
C#CC[C@@H]1CC[C@@H](Oc2ccccc2)CC1	0.1

### C14H19NO (±0.7 kcal/mol)

isomer	relative enthalpy (kcal/mol)
Cc1ccc([C@H]2NC(=O)[C@@H]2C(C)(C)C)cc1	0.0
C=C(C)CN(C)/C=C/c1ccc(OC)cc1	44.9